Computed enthalpies of isomers of C12H13N3 (gas phase, 298.15 K, machine-learned potential, ±3 kJ/mol):

| isomer | enthalpy above the lowest of these (kJ/mol) |
| --- | --- |
| CN(C)c1ccnc(-c2ccccc2)n1 | 0 |
| c1cnc2ncc3c(c2c1)CCCCN3 | 3 |
| NCc1nccc(Cc2ccccc2)n1 | 6 |
| c1cnc2cc3c(cc2c1)NCCCN3 | 7 |
| CN(C)c1ncc(-c2ccccc2)cn1 | 8 |
| NCc1cnc(Cc2ccccc2)nc1 | 19 |
| NCc1ccc(Cc2ccccc2)nn1 | 103 |
| CN(C)c1ccc(-c2ccccc2)nn1 | 118 |